Computed electron affinities of radicals (isolated molecules, 298.15 K, from a machine-learned potential, ±2 kJ/mol)

radical: anion; electron affinity (kJ/mol)
CC1CCC([NH])(O)O1: CC1CCC([NH-])(O)O1; 161
CC1CCC(C=O)[C]1S(N)(=O)=O: CC1CCC(C=O)[C-]1S(N)(=O)=O; 216
CC1CCC(N)([O])O1: CC1CCC(N)([O-])O1; 245
CC1CC[C](C=O)C1S(N)(=O)=O: CC1CC[C-](C=O)C1S(N)(=O)=O; 269
CC1CCC(N(C)C(=O)[C](Nc2snnc2Br)c2nnco2)S1: CC1CCC(N(C)C(=O)[C-](Nc2snnc2Br)c2nnco2)S1; 280
CC1CCC(N(C)C(=O)C([N]c2snnc2Br)c2nnco2)S1: CC1CCC(N(C)C(=O)C([N-]c2snnc2Br)c2nnco2)S1; 324
CC1CCC(C=O)C1S([NH])(=O)=O: CC1CCC(C=O)C1S([NH-])(=O)=O; 338